Calculated bonds broken and formed (gas phase, 298.15 K, bond dissociation enthalpies in kJ/mol, ±3 kJ/mol)

C#CCC(=O)NC[N+](=O)[O-] + ClCl (chlorine) -> C#CCl (chloroacetylene) + O=C(CCl)NC[N+](=O)[O-]; broken C-C in C#CCC(=O)NC[N+](=O)[O-] 508.4, Cl-Cl in ClCl (chlorine) 242.0; formed C-Cl in C#CCl (chloroacetylene) 458.6, C-Cl in O=C(CCl)NC[N+](=O)[O-] 330.9; ΔH 750.4 - 789.5 = -39.1 kJ/mol

N#CCNc1cccc(Cc2ccccc2)c1 + Cl (hydrogen chloride) -> N#CCNc1cccc(CCl)c1 + c1ccccc1 (benzene); broken C-C in N#CCNc1cccc(Cc2ccccc2)c1 381.0, Cl-H in Cl (hydrogen chloride) 431.1; formed C-Cl in N#CCNc1cccc(CCl)c1 300.2, C-H in c1ccccc1 (benzene) 471.0; ΔH 812.1 - 771.2 = 40.9 kJ/mol